# Conformers (calculated, isolated molecules, atoms numbered as in the SMILES, hydrogens last, ±0.004 eV)

## C/C=C\CC(N)=O

| conformer | shape | relative energy (eV) |
| --- | --- | --- |
| 1 | C2-C3-C4-C5 -99°; C3-C4-C5-N6 24°; C4-C5-N6-H15 -179° | 0.000 |
| 2 | C2-C3-C4-C5 144°; C3-C4-C5-N6 -146°; C4-C5-N6-H15 10° | 0.062 |
| 3 | C2-C3-C4-C5 85°; C3-C4-C5-N6 85°; C4-C5-N6-H15 -169° | 0.063 |

## C/C=C/CC1CC1

| conformer | shape | relative energy (eV) |
| --- | --- | --- |
| 1 | C2-C3-C4-C5 117°; C3-C4-C5-C6 154° | 0.000 |
| 2 | C2-C3-C4-C5 4°; C3-C4-C5-C6 -155° | 0.011 |
| 3 | C2-C3-C4-C5 119°; C3-C4-C5-C6 -153° | 0.012 |
| 4 | C2-C3-C4-C5 107°; C3-C4-C5-C6 -44° | 0.035 |
| 5 | C2-C3-C4-C5 -114°; C3-C4-C5-C6 -34° | 0.037 |

## C/C=C/CC=O

| conformer | shape | relative energy (eV) |
| --- | --- | --- |
| 1 | C2-C3-C4-C5 109°; C3-C4-C5-O6 116° | 0.000 |
| 2 | C2-C3-C4-C5 -24°; C3-C4-C5-O6 121° | 0.035 |
| 3 | C2-C3-C4-C5 -1°; C3-C4-C5-O6 -2° | 0.091 |

## C/C=C/CCC#N

| conformer | shape | relative energy (eV) |
| --- | --- | --- |
| 1 | C2-C3-C4-C5 117°; C3-C4-C5-C6 61° | 0.000 |
| 2 | C2-C3-C4-C5 -116°; C3-C4-C5-C6 -179° | 0.006 |
| 3 | C2-C3-C4-C5 -112°; C3-C4-C5-C6 65° | 0.006 |
| 4 | C2-C3-C4-C5 0°; C3-C4-C5-C6 180° | 0.023 |
| 5 | C2-C3-C4-C5 2°; C3-C4-C5-C6 67° | 0.034 |

## C/C=C\CCC#N

| conformer | shape | relative energy (eV) |
| --- | --- | --- |
| 1 | C2-C3-C4-C5 101°; C3-C4-C5-C6 -65° | 0.000 |
| 2 | C2-C3-C4-C5 109°; C3-C4-C5-C6 177° | 0.015 |
| 3 | C2-C3-C4-C5 115°; C3-C4-C5-C6 61° | 0.018 |
| 4 | C2-C3-C4-C5 16°; C3-C4-C5-C6 55° | 0.186 |
| 5 | C2-C3-C4-C5 0°; C3-C4-C5-C6 -180° | 0.201 |

## C/C=C/CCN

| conformer | shape | relative energy (eV) |
| --- | --- | --- |
| 1 | C2-C3-C4-C5 115°; C3-C4-C5-N6 -66°; C4-C5-N6-H16 58° | 0.000 |
| 2 | C2-C3-C4-C5 117°; C3-C4-C5-N6 178°; C4-C5-N6-H16 -58° | 0.032 |
| 3 | C2-C3-C4-C5 116°; C3-C4-C5-N6 176°; C4-C5-N6-H16 64° | 0.034 |
| 4 | C2-C3-C4-C5 111°; C3-C4-C5-N6 61°; C4-C5-N6-H16 172° | 0.038 |
| 5 | C2-C3-C4-C5 115°; C3-C4-C5-N6 62°; C4-C5-N6-H16 -63° | 0.047 |